**Enthalpies of isomers (computed, gas phase, 298.15 K)**

C7H6N4S (±0.5 kcal/mol):

isomer: ΔH relative to the lowest isomer listed (kcal/mol)
C(=C/c1ccn[nH]1)/c1cnsn1: 15.6
CSc1cncc2ncnnc12: 28.5
CSc1cc2cnncc2nn1: 44.7
CSc1nncc2cncnc12: 19.8
c1cc(Sc2ncc[nH]2)ncn1: 0.0
c1csc(/N=N/c2c[nH]cn2)c1: 29.3

C11H6FN3O2S (±0.8 kcal/mol):

COC(=O)c1nc2cc(F)ccc2c2nnsc12: 0.0
O=C(Oc1nncc2ccsc12)c1c[nH]cc1F: 22.0

C7H11BrN2O3S2 (±0.7 kcal/mol):

CN(C)[C@H](Br)Oc1ncc(S(C)(=O)=O)s1: 0.0
CCOC(C)(C)S(=O)(=O)c1snnc1Br: 21.2

C8H14NOP (±0.2 kcal/mol):

C[P@](CC#N)[C@@H]1CCCCO1: 0.0
C[P@](CC#N)[C@H]1CCCCO1: 0.4